**Computed conformers (gas phase, atoms numbered as in the SMILES, hydrogens last, from a machine-learned potential, ±0.4 kJ/mol)**

**O=[N+]([O-])[C@H]1CC[C@@H]([C@@H]2CO2)CC1**

conformer: shape | relative energy (kJ/mol)
1: O1-N2-C4-C5 -171°; C6-C7-C8-C9 -94°; N2 on C4 axial; C8 on C7 equatorial | 0.00
2: O1-N2-C4-C5 50°; C6-C7-C8-C9 29°; N2 on C4 axial; C8 on C7 equatorial | 3.23
3: O1-N2-C4-C5 120°; C6-C7-C8-C9 -95°; N2 on C4 equatorial; C8 on C7 axial | 3.44
4: O1-N2-C4-C5 134°; C6-C7-C8-C9 166°; N2 on C4 equatorial; C8 on C7 axial | 8.29
5: O1-N2-C4-C5 122°; C6-C7-C8-C9 142°; N2 on C4 axial; C8 on C7 equatorial | 10.69

**O=[N+]([O-])[C@H]1CC[C@H]([C@@H]2CO2)CC1**

1: O1-N2-C4-C5 -61°; C6-C7-C8-C9 142°; N2 on C4 equatorial; C8 on C7 equatorial | 0.00
2: O1-N2-C4-C5 119°; C6-C7-C8-C9 18°; N2 on C4 equatorial; C8 on C7 equatorial | 2.38
3: O1-N2-C4-C5 123°; C6-C7-C8-C9 -97°; N2 on C4 equatorial; C8 on C7 equatorial | 3.79
4: O1-N2-C4-C5 108°; C6-C7-C8-C9 22° | 22.29
5: O1-N2-C4-C5 129°; C6-C7-C8-C9 143° | 24.49

**O=[N+]([O-])[C@H]1CC[C@H](CCl)CC1**

1: O1-N2-C4-C5 118°; C6-C7-C8-Cl9 174°; N2 on C4 equatorial; C8 on C7 equatorial | 0.00
2: O1-N2-C4-C5 119°; C6-C7-C8-Cl9 -63°; N2 on C4 equatorial; C8 on C7 equatorial | 0.15
3: O1-N2-C4-C5 159°; C6-C7-C8-Cl9 -62° | 22.60
4: O1-N2-C4-C5 -72°; C6-C7-C8-Cl9 57° | 23.77
5: O1-N2-C4-C5 109°; C6-C7-C8-Cl9 170° | 24.00

**O=[N+]([O-])[C@H]1CC[C@H](CF)CC1**

1: O1-N2-C4-C5 -62°; C6-C7-C8-F9 -62°; N2 on C4 equatorial; C8 on C7 equatorial | 0.00
2: O1-N2-C4-C5 118°; C6-C7-C8-F9 -64°; N2 on C4 axial; C8 on C7 axial | 13.61
3: O1-N2-C4-C5 110°; C6-C7-C8-F9 -66° | 22.03
4: O1-N2-C4-C5 -101°; C6-C7-C8-F9 -63° | 22.85
5: O1-N2-C4-C5 75°; C6-C7-C8-F9 57° | 26.53

**O=[N+]([O-])[C@H]1CC[C@H](O)CC1**

1: O1-N2-C4-C5 119°; C6-C7-O8-H17 179°; N2 on C4 equatorial; O8 on C7 equatorial | 0.00
2: O1-N2-C4-C5 119°; C6-C7-O8-H17 -63°; N2 on C4 equatorial; O8 on C7 equatorial | 1.77
3: O1-N2-C4-C5 110°; C6-C7-O8-H17 173° | 20.66
4: O1-N2-C4-C5 126°; C6-C7-O8-H17 179° | 21.56
5: O1-N2-C4-C5 124°; C6-C7-O8-H17 -175° | 22.62

**O=[N+]([O-])[C@H]1CC[C@H]([SiH3])CC1**

1: O1-N2-C4-C5 118°; N2 on C4 equatorial; Si8 on C7 equatorial | 0.00
2: O1-N2-C4-C5 116°; N2 on C4 axial; Si8 on C7 axial | 13.69
3: O1-N2-C4-C5 107° | 24.43
4: O1-N2-C4-C5 -110° | 25.10